# Effects of one substituent, calculated (gas phase, 298.15 K, from a machine-learned potential, ±2 kJ/mol)

## Bond dissociation enthalpy

{"substituent": "hydroxy", "molecule": "O=CCNC(=O)CO", "product": "[NH]CC=O + O=[C]CO", "bond_dissociation_enthalpy_kj_per_mol": 417.8}
{"substituent": "acetamido", "molecule": "CC(=O)NCC(=O)NCC=O", "product": "CC(=O)NC[C]=O + [NH]CC=O", "bond_dissociation_enthalpy_kj_per_mol": 418.2}
{"substituent": "tert-butyl", "molecule": "CC(C)(C)CC(=O)NCC=O", "product": "CC(C)(C)C[C]=O + [NH]CC=O", "bond_dissociation_enthalpy_kj_per_mol": 406.2}
{"substituent": "dimethylamino", "molecule": "CN(C)CC(=O)NCC=O", "product": "CN(C)C[C]=O + [NH]CC=O", "bond_dissociation_enthalpy_kj_per_mol": 412.3}
{"substituent": "H", "molecule": "CC(=O)NCC=O", "product": "C[C]=O + [NH]CC=O", "bond_dissociation_enthalpy_kj_per_mol": 407.3}
{"substituent": "aminomethyl", "molecule": "NCCC(=O)NCC=O", "product": "NCC[C]=O + [NH]CC=O", "bond_dissociation_enthalpy_kj_per_mol": 411.7}
{"substituent": "fluoro", "molecule": "O=CCNC(=O)CF", "product": "[NH]CC=O + O=[C]CF", "bond_dissociation_enthalpy_kj_per_mol": 421.0}
{"substituent": "hydroxymethyl", "molecule": "O=CCNC(=O)CCO", "product": "[NH]CC=O + O=[C]CCO", "bond_dissociation_enthalpy_kj_per_mol": 415.2}
{"substituent": "amino", "molecule": "NCC(=O)NCC=O", "product": "NC[C]=O + [NH]CC=O", "bond_dissociation_enthalpy_kj_per_mol": 410.5}
{"substituent": "cyano", "molecule": "N#CCC(=O)NCC=O", "product": "N#CC[C]=O + [NH]CC=O", "bond_dissociation_enthalpy_kj_per_mol": 422.1}
{"substituent": "carboxy", "molecule": "O=CCNC(=O)CC(=O)O", "product": "[NH]CC=O + O=[C]CC(=O)O", "bond_dissociation_enthalpy_kj_per_mol": 418.9}
{"substituent": "chloro", "molecule": "O=CCNC(=O)CCl", "product": "[NH]CC=O + O=[C]CCl", "bond_dissociation_enthalpy_kj_per_mol": 415.1}
{"substituent": "vinyl", "molecule": "C=CCC(=O)NCC=O", "product": "C=CC[C]=O + [NH]CC=O", "bond_dissociation_enthalpy_kj_per_mol": 410.6}
{"substituent": "ethynyl", "molecule": "C#CCC(=O)NCC=O", "product": "C#CC[C]=O + [NH]CC=O", "bond_dissociation_enthalpy_kj_per_mol": 420.2}
{"substituent": "isopropyl", "molecule": "CC(C)CC(=O)NCC=O", "product": "CC(C)C[C]=O + [NH]CC=O", "bond_dissociation_enthalpy_kj_per_mol": 409.1}
{"substituent": "azidocarbonyl", "molecule": "[N-]=[N+]=NC(=O)CC(=O)NCC=O", "product": "[N-]=[N+]=NC(=O)C[C]=O + [NH]CC=O", "bond_dissociation_enthalpy_kj_per_mol": 417.4}
{"substituent": "methyl", "molecule": "CCC(=O)NCC=O", "product": "CC[C]=O + [NH]CC=O", "bond_dissociation_enthalpy_kj_per_mol": 406.6}
{"substituent": "bromo", "molecule": "O=CCNC(=O)CBr", "product": "[NH]CC=O + O=[C]CBr", "bond_dissociation_enthalpy_kj_per_mol": 410.4}
{"substituent": "azido", "molecule": "[N-]=[N+]=NCC(=O)NCC=O", "product": "[N-]=[N+]=NC[C]=O + [NH]CC=O", "bond_dissociation_enthalpy_kj_per_mol": 414.0}
{"substituent": "phenyl", "molecule": "O=CCNC(=O)Cc1ccccc1", "product": "[NH]CC=O + O=[C]Cc1ccccc1", "bond_dissociation_enthalpy_kj_per_mol": 413.5}

## Proton affinity

{"substituent": "ethyl", "molecule": "CCCOC(=O)C(O)OC", "product": "CCCOC(=[OH+])C(O)OC", "proton_affinity_kj_per_mol": 843.9}
{"substituent": "methylthio", "molecule": "COC(O)C(=O)OCSC", "product": "COC(O)C(=[OH+])OCSC", "proton_affinity_kj_per_mol": 841.3}
{"substituent": "bromo", "molecule": "COC(O)C(=O)OCBr", "product": "COC(O)C(=[OH+])OCBr", "proton_affinity_kj_per_mol": 812.6}
{"substituent": "mercapto", "molecule": "COC(O)C(=O)OCS", "product": "COC(O)C(=[OH+])OCS", "proton_affinity_kj_per_mol": 826.1}
{"substituent": "acetoxy", "molecule": "COC(O)C(=O)OCOC(C)=O", "product": "COC(O)C(=[OH+])OCOC(C)=O", "proton_affinity_kj_per_mol": 840.9}
{"substituent": "fluoro", "molecule": "COC(O)C(=O)OCF", "product": "COC(O)C(=[OH+])OCF", "proton_affinity_kj_per_mol": 802.2}
{"substituent": "benzyl", "molecule": "COC(O)C(=O)OCCc1ccccc1", "product": "COC(O)C(=[OH+])OCCc1ccccc1", "proton_affinity_kj_per_mol": 852.6}
{"substituent": "formyl", "molecule": "COC(O)C(=O)OCC=O", "product": "COC(O)C(=[OH+])OCC=O", "proton_affinity_kj_per_mol": 830.1}
{"substituent": "hydroxymethyl", "molecule": "COC(O)C(=O)OCCO", "product": "COC(O)C(=[OH+])OCCO", "proton_affinity_kj_per_mol": 850.7}
{"substituent": "tert-butyl", "molecule": "COC(O)C(=O)OCC(C)(C)C", "product": "COC(O)C(=[OH+])OCC(C)(C)C", "proton_affinity_kj_per_mol": 848.2}
{"substituent": "methoxycarbonyl", "molecule": "COC(=O)COC(=O)C(O)OC", "product": "COC(=O)COC(=[OH+])C(O)OC", "proton_affinity_kj_per_mol": 838.9}
{"substituent": "methylsulfonyl", "molecule": "COC(O)C(=O)OCS(C)(=O)=O", "product": "COC(O)C(=[OH+])OCS(C)(=O)=O", "proton_affinity_kj_per_mol": 817.3}
{"substituent": "vinyl", "molecule": "C=CCOC(=O)C(O)OC", "product": "C=CCOC(=[OH+])C(O)OC", "proton_affinity_kj_per_mol": 842.6}
{"substituent": "cyano", "molecule": "COC(O)C(=O)OCC#N", "product": "COC(O)C(=[OH+])OCC#N", "proton_affinity_kj_per_mol": 790.3}
{"substituent": "nitro", "molecule": "COC(O)C(=O)OC[N+](=O)[O-]", "product": "COC(O)C(=[OH+])OC[N+](=O)[O-]", "proton_affinity_kj_per_mol": 784.1}
{"substituent": "carboxy", "molecule": "COC(O)C(=O)OCC(=O)O", "product": "COC(O)C(=[OH+])OCC(=O)O", "proton_affinity_kj_per_mol": 828.4}
{"substituent": "trifluoromethyl", "molecule": "COC(O)C(=O)OCC(F)(F)F", "product": "COC(O)C(=[OH+])OCC(F)(F)F", "proton_affinity_kj_per_mol": 799.0}
{"substituent": "hydroxy", "molecule": "COC(O)C(=O)OCO", "product": "COC(O)C(=[OH+])OCO", "proton_affinity_kj_per_mol": 824.1}
{"substituent": "chloro", "molecule": "COC(O)C(=O)OCCl", "product": "COC(O)C(=[OH+])OCCl", "proton_affinity_kj_per_mol": 807.6}
{"substituent": "methyl", "molecule": "CCOC(=O)C(O)OC", "product": "CCOC(=[OH+])C(O)OC", "proton_affinity_kj_per_mol": 841.5}